Conformers, computed (isolated molecules, atoms numbered as in the SMILES, hydrogens last, machine-learned potential, ±0.1 kcal/mol)

**FC(F)(F)[C@H]1CC[C@@H]1c1ccco1**

| conformer | shape | relative energy (kcal/mol) |
| --- | --- | --- |
| 1 | F1-C2-C5-C6 67°; C7-C8-C9-C10 127° | 0.00 |
| 2 | F1-C2-C5-C6 66°; C7-C8-C9-C10 -7° | 1.09 |
| 3 | F1-C2-C5-C6 -49°; C7-C8-C9-C10 129° | 1.33 |

**FC(F)(F)[C@H]1CC[C@H]1c1cccs1**

| conformer | shape | relative energy (kcal/mol) |
| --- | --- | --- |
| 1 | F1-C2-C5-C6 -170°; C7-C8-C9-C10 20° | 0.00 |
| 2 | F1-C2-C5-C6 -48°; C7-C8-C9-C10 -160° | 0.57 |
| 3 | F1-C2-C5-C6 -168°; C7-C8-C9-C10 -165° | 0.80 |

**FC(F)(F)O[C@H]1CC[C@H]1Cc1ccccc1**

| conformer | shape | relative energy (kcal/mol) |
| --- | --- | --- |
| 1 | F1-C2-O5-C6 -59°; C2-O5-C6-C7 80°; C8-C9-C10-C11 -74°; C9-C10-C11-C12 102° | 0.00 |
| 2 | F1-C2-O5-C6 53°; C2-O5-C6-C7 153°; C8-C9-C10-C11 178°; C9-C10-C11-C12 -113° | 0.39 |
| 3 | F1-C2-O5-C6 -178°; C2-O5-C6-C7 96°; C8-C9-C10-C11 176°; C9-C10-C11-C12 -99° | 0.42 |
| 4 | F1-C2-O5-C6 175°; C2-O5-C6-C7 162°; C8-C9-C10-C11 37°; C9-C10-C11-C12 -86° | 0.88 |
| 5 | F1-C2-O5-C6 64°; C2-O5-C6-C7 97°; C8-C9-C10-C11 -69°; C9-C10-C11-C12 95° | 1.07 |

**FC(F)(F)O[C@H]1CC[C@H]1c1ccc(Cl)cc1**

| conformer | shape | relative energy (kcal/mol) |
| --- | --- | --- |
| 1 | F1-C2-O5-C6 -67°; C2-O5-C6-C7 158°; C8-C9-C10-C11 18° | 0.00 |
| 2 | F1-C2-O5-C6 173°; C2-O5-C6-C7 154°; C8-C9-C10-C11 -141° | 0.71 |
| 3 | F1-C2-O5-C6 -177°; C2-O5-C6-C7 96°; C8-C9-C10-C11 -138° | 0.87 |
| 4 | F1-C2-O5-C6 75°; C2-O5-C6-C7 -24°; C8-C9-C10-C11 -25° | 4.95 |
| 5 | F1-C2-O5-C6 39°; C2-O5-C6-C7 -58°; C8-C9-C10-C11 -155° | 6.27 |